Vibrations (calculated, isolated molecules, harmonic):

NC(=O)c1cccc(OCCc2ccccc2)c1, C15H15NO2

Harmonic vibrations (cm^-1): 22, 42, 61, 74, 78, 85, 150, 177, 220, 240, 306, 343, 373, 391, 411, 418, 442, 466, 487, 500, 537, 560, 583, 593, 628, 633, 697, 714, 723, 766, 769, 780, 822, 864, 868, 887, 917, 928, 940, 981, 991, 998, 1008, 1015, 1020, 1049, 1054, 1088, 1092, 1111, 1113, 1149, 1173, 1174, 1200, 1223, 1237, 1259, 1305, 1313, 1334, 1355, 1363, 1376, 1384, 1412, 1467, 1482, 1488, 1519, 1528, 1534, 1629, 1631, 1640, 1651, 1654, 1754, 3044, 3052, 3094, 3107, 3168, 3180, 3186, 3190, 3196, 3207, 3208, 3218, 3220, 3572, 3703
Zero-point energy: 709.3 kJ/mol
Entropy at 298.15 K (vibrations below 60 cm^-1 counted as 60): 525.5 J/(mol K)
Rotational constants (GHz): 0.545, 0.390, 0.275

CC(C)c1cc2ccc(C(N)=O)cc2o1, C12H13NO2

Harmonic vibrations (cm^-1): 42, 53, 74, 116, 132, 197, 229, 243, 267, 270, 297, 353, 361, 396, 412, 452, 477, 507, 538, 564, 603, 636, 659, 697, 744, 755, 772, 814, 836, 857, 892, 902, 936, 942, 973, 983, 985, 1088, 1095, 1110, 1142, 1145, 1162, 1198, 1215, 1257, 1276, 1322, 1342, 1375, 1388, 1395, 1406, 1423, 1463, 1497, 1499, 1510, 1520, 1523, 1619, 1627, 1642, 1667, 1756, 3028, 3038, 3040, 3113, 3117, 3125, 3132, 3195, 3207, 3216, 3263, 3595, 3725
Zero-point energy: 600.7 kJ/mol
Entropy at 298.15 K (vibrations below 60 cm^-1 counted as 60): 482.5 J/(mol K)
Rotational constants (GHz): 1.806, 0.282, 0.252